Distorted molecules, calculated positions (Å) and forces (eV/Å, ±0.009). Atoms in the order of the SMILES, hydrogens last

CC(C)(C)COCc1ccc([N+](=O)[O-])cc1:

Energy above the relaxed shape: 0.780 eV

33
positions, forces
C -2.606 0.431 -0.597 0.366 0.786 0.811
C -1.781 1.760 -0.477 -3.458 0.160 0.014
C -2.560 2.725 0.510 2.281 0.792 -3.165
C -1.693 2.389 -1.856 0.116 -0.901 -0.954
C -0.437 1.493 0.002 2.311 -0.504 0.809
O -0.481 0.898 1.283 0.222 -0.536 1.158
C 0.805 0.485 1.813 -0.722 2.469 -1.632
C 1.323 -0.676 1.084 1.465 -1.965 -0.554
C 2.719 -0.832 0.843 -1.266 1.179 0.612
C 3.233 -1.955 0.254 1.841 -0.695 -0.835
C 2.405 -2.959 -0.167 -3.150 -0.310 1.176
N 2.894 -4.164 -0.798 2.401 0.045 -1.039
O 2.103 -5.024 -1.152 0.197 0.168 0.279
O 4.142 -4.203 -1.020 -2.095 -0.151 0.468
C 1.003 -2.897 0.128 0.633 0.885 -0.630
C 0.463 -1.735 0.726 3.578 -0.694 -0.769
H -3.595 0.661 -0.980 -0.107 -0.044 -0.039
H -2.697 -0.053 0.378 -0.129 0.211 0.007
H -2.137 -0.296 -1.231 0.353 -0.212 -0.598
H -3.512 2.985 0.101 -0.654 0.038 -0.171
H -1.938 3.643 0.544 -0.477 -0.286 0.285
H -2.623 2.299 1.437 -0.286 -0.981 2.399
H -1.138 3.322 -1.814 0.226 0.010 -0.205
H -2.680 2.610 -2.299 0.335 -0.160 0.394
H -1.197 1.632 -2.545 -0.360 1.141 0.608
H 0.193 2.401 0.081 -0.273 -0.113 -0.260
H 0.048 0.794 -0.688 0.199 0.086 -0.165
H 0.661 0.267 2.847 -0.218 -0.083 0.722
H 1.491 1.368 1.702 -0.278 -0.780 0.303
H 3.383 -0.017 1.124 -0.084 -0.193 -0.013
H 4.301 -2.119 0.039 -0.598 0.478 0.301
H 0.354 -3.682 -0.247 0.144 0.037 0.276
H -0.540 -1.638 0.881 -2.513 0.124 0.404

C=CCc1nccc(-c2cccs2)n1:

Energy above the relaxed shape: 0.614 eV

24
positions, forces
C 0.751 0.105 -4.345 0.258 0.134 -0.092
C 0.716 -0.416 -3.121 -1.383 -0.303 -0.537
C -0.586 -1.100 -2.624 7.702 -0.388 6.761
C -0.942 -0.410 -1.282 -0.662 -0.254 -1.143
N -2.111 0.233 -1.318 -0.121 0.184 0.277
C -2.469 0.853 -0.188 -0.025 0.017 -0.017
C -1.692 0.843 0.954 -0.002 0.013 0.024
C -0.487 0.142 0.889 -0.030 0.015 -0.071
C 0.431 0.046 2.017 0.007 -0.008 -0.015
C 0.312 0.573 3.280 -0.053 0.025 0.003
C 1.419 0.263 4.107 0.010 0.005 0.006
C 2.353 -0.492 3.452 0.027 -0.019 -0.009
S 1.900 -0.831 1.841 0.008 0.002 0.023
N -0.117 -0.484 -0.234 0.063 -0.216 -0.467
H 1.639 0.592 -4.722 -0.014 0.009 -0.032
H -0.108 0.057 -5.000 0.018 0.012 -0.011
H 1.584 -0.349 -2.475 -0.269 -0.179 0.159
H -0.230 -2.129 -2.282 -0.817 0.914 -0.767
H -1.307 -1.105 -3.252 -4.725 0.044 -4.095
H -3.417 1.375 -0.209 -0.005 0.010 0.014
H -2.008 1.355 1.850 0.005 -0.007 0.003
H -0.535 1.159 3.604 0.028 -0.018 -0.010
H 1.519 0.583 5.132 0.000 -0.001 0.005
H 3.287 -0.866 3.839 -0.019 0.008 -0.008

C=CC(C=C)O/C=C/Cc1ccccc1:

Energy above the relaxed shape: 11.879 eV

31
positions, forces
C 0.701 -2.136 -1.751 -4.633 1.131 -5.072
C 0.539 -2.429 -0.511 2.672 1.115 1.752
C -0.694 -2.595 0.175 -5.533 0.599 -3.697
C -0.976 -4.076 0.057 -0.837 1.184 11.428
C -1.194 -4.596 1.446 0.398 -2.125 -8.993
O -0.900 -1.906 1.442 0.905 -8.475 -1.867
C -0.948 -0.690 1.368 -1.392 13.671 -0.102
C -1.126 0.474 0.317 2.320 -15.113 -0.308
C -1.108 1.811 0.487 -2.403 1.791 5.845
C 0.080 2.499 0.146 -8.254 5.115 -4.386
C 0.017 3.647 -0.682 -13.269 -5.558 3.067
C 1.001 4.218 -1.085 -2.575 12.582 -7.872
C 2.200 3.907 -0.988 4.628 -7.432 5.109
C 2.500 2.848 -0.150 -10.153 -0.008 -1.352
C 1.205 2.132 0.374 14.992 -4.461 3.655
H -0.220 -1.929 -2.594 1.953 -0.556 2.913
H 1.533 -2.095 -2.339 2.674 -0.073 -0.560
H 1.466 -2.557 0.049 -0.236 -0.216 0.296
H -1.682 -2.156 -0.595 2.825 -0.640 1.964
H -1.049 -4.612 -0.799 -0.159 -1.210 -2.368
H -1.346 -5.660 1.464 -0.258 -0.290 0.309
H -1.042 -4.145 2.321 0.456 2.331 2.839
H -1.067 -0.252 2.424 0.285 -0.480 -1.297
H -0.947 -0.162 -0.706 -0.554 2.598 1.767
H -2.044 1.962 0.015 -0.840 2.308 -0.596
H -1.277 1.884 1.708 0.032 0.435 -2.632
H -1.105 3.869 -1.044 2.663 0.106 0.982
H 0.602 5.303 -1.674 1.886 -2.946 1.170
H 2.960 4.376 -1.218 6.787 5.121 -3.020
H 3.278 2.542 0.305 5.970 -1.799 2.271
H 1.418 1.239 1.077 -0.347 1.294 -1.245